**Computed bonds broken and formed (isolated molecules, 298.15 K, bond dissociation enthalpies in kcal/mol, ±0.5 kcal/mol)**

C=CC(O)C(=O)OCNC(C)=O + hydrogen, [H][H] → CC(=O)NCOC(=O)CO + ethylene, C=C
Broken: C-C in C=CC(O)C(=O)OCNC(C)=O 85.9, H-H in hydrogen, [H][H] 104.1
Formed: C-H in CC(=O)NCOC(=O)CO 84.5, C-H in ethylene, C=C 110.5
ΔH = 190.0 - 195.0 = -5.0 kcal/mol

CC(C)(Br)CCN + hydrogen bromide, Br → CC(C)(Br)CBr + methylamine, CN
Broken: C-C in CC(C)(Br)CCN 79.5, Br-H in hydrogen bromide, Br 87.2
Formed: C-Br in CC(C)(Br)CBr 69.0, C-H in methylamine, CN 92.7
ΔH = 166.7 - 161.7 = 5.0 kcal/mol